Bonds broken and formed, calculated (gas phase, 298.15 K, bond dissociation enthalpies in kJ/mol, ±3 kJ/mol):

C=CCNC(=O)c1cccc(C=C)c1 + methane (C) -> 1-butene (C=CCC) + C=Cc1cccc(C(N)=O)c1: ΔH -4.7 kJ/mol
  broken: C-N in C=CCNC(=O)c1cccc(C=C)c1 332.9, C-H in methane (C) 438.0
  formed: C-C in 1-butene (C=CCC) 313.6, N-H in C=Cc1cccc(C(N)=O)c1 462.0

C=CCNC(=O)c1cccc(CN)c1 + chlorine (ClCl) -> C=CCNC(=O)c1cc(CN)ccc1Cl + hydrogen chloride (Cl): ΔH -112.3 kJ/mol
  broken: C-H in C=CCNC(=O)c1cccc(CN)c1 465.1, Cl-Cl in chlorine (ClCl) 242.0
  formed: C-Cl in C=CCNC(=O)c1cc(CN)ccc1Cl 388.3, H-Cl in hydrogen chloride (Cl) 431.1